Bond strengths of CN=C(C)C=O (calculated, gas phase, 298.15 K, machine-learned potential, ±0.018 eV):

bond: radicals formed; bond dissociation enthalpy (eV)
C-N: [CH3] + CC(=[N])C=O; 3.253
C-C: C[C]=NC + [CH]=O; 3.523
C-H: [CH2]N=C(C)C=O + [H]; 3.740
C-C: CN=[C]C=O + [CH3]; 3.871
C-H: CN=C(C)[C]=O + [H]; 3.945
C-H: [CH2]C(C=O)=NC + [H]; 3.983